Computed conformers (isolated molecules, atoms numbered as in the SMILES, hydrogens last, from a machine-learned potential, ±0.004 eV)

O=C[C@H](/C=C/CCO)c1ccc([N+](=O)[O-])cc1:

| conformer | shape | relative energy (eV) |
| --- | --- | --- |
| 1 | O1-C2-C3-C4 14°; C2-C3-C4-C5 -109°; C4-C5-C6-C7 -90°; C5-C6-C7-O8 65°; C6-C7-O8-H26 -60° | 0.000 |
| 2 | O1-C2-C3-C4 -128°; C2-C3-C4-C5 128°; C4-C5-C6-C7 -107°; C5-C6-C7-O8 62°; C6-C7-O8-H26 176° | 0.043 |
| 3 | O1-C2-C3-C4 10°; C2-C3-C4-C5 124°; C4-C5-C6-C7 -106°; C5-C6-C7-O8 64°; C6-C7-O8-H26 -51° | 0.045 |
| 4 | O1-C2-C3-C4 6°; C2-C3-C4-C5 -125°; C4-C5-C6-C7 -15°; C5-C6-C7-O8 -65°; C6-C7-O8-H26 59° | 0.062 |
| 5 | O1-C2-C3-C4 -2°; C2-C3-C4-C5 -138°; C4-C5-C6-C7 -123°; C5-C6-C7-O8 56°; C6-C7-O8-H26 57° | 0.077 |

O=C[C@H](/C=C\CCO)c1ccc([N+](=O)[O-])cc1:

| conformer | shape | relative energy (eV) |
| --- | --- | --- |
| 1 | O1-C2-C3-C4 -15°; C2-C3-C4-C5 110°; C4-C5-C6-C7 -90°; C5-C6-C7-O8 66°; C6-C7-O8-H26 -70°; hydrogen bond O8-H···O1 2.19 Å | 0.000 |
| 2 | O1-C2-C3-C4 -110°; C2-C3-C4-C5 72°; C4-C5-C6-C7 -116°; C5-C6-C7-O8 61°; C6-C7-O8-H26 60°; hydrogen bond O8-H···O1 2.22 Å | 0.051 |
| 3 | O1-C2-C3-C4 -115°; C2-C3-C4-C5 113°; C4-C5-C6-C7 92°; C5-C6-C7-O8 -63°; C6-C7-O8-H26 65° | 0.064 |
| 4 | O1-C2-C3-C4 22°; C2-C3-C4-C5 108°; C4-C5-C6-C7 -85°; C5-C6-C7-O8 71°; C6-C7-O8-H26 -164° | 0.081 |
| 5 | O1-C2-C3-C4 -110°; C2-C3-C4-C5 69°; C4-C5-C6-C7 -106°; C5-C6-C7-O8 177°; C6-C7-O8-H26 -70° | 0.101 |